Calculated bonds broken and formed (isolated molecules, 298.15 K, bond dissociation enthalpies in kJ/mol, from a machine-learned potential, ±2 kJ/mol):

CN(C)CNCCl + C → CNCCl + CN(C)C; broken N-C in CN(C)CNCCl 341.7, C-H in C 438.0; formed N-C in CNCCl 360.0, C-H in CN(C)C 386.8; ΔH 779.7 - 746.8 = 32.9 kJ/mol

O=C(O)c1ncc(CO)cn1 + BrBr → O=C(O)c1ncc(Br)cn1 + OCBr; broken C-C in O=C(O)c1ncc(CO)cn1 424.5, Br-Br in BrBr 192.5; formed C-Br in O=C(O)c1ncc(Br)cn1 343.5, C-Br in OCBr 287.5; ΔH 617.0 - 631.0 = -14.0 kJ/mol